Calculated tautomeric equilibria (gas phase, 298.15 K, machine-learned potential, ±0.018 eV)

tautomer A	tautomer B	ΔH (A to B) (eV)	ΔG (A to B) (eV)
CC(=N)OCCC(=O)O	CC(=N)OCC=C(O)O	1.061	1.003
[N-]=[N+]=CC(=O)CC(N)=O	[N-]=[N+]=CC(O)=CC(=N)O	0.746	0.787
[N-]=[N+]=CC(=O)CC(N)=O	[N-]=[N+]=CC(=O)CC(=N)O	0.787	0.810
[N-]=[N+]=CC(=O)CC(N)=O	[N-]=[N+]=CC(=O)C=C(N)O	0.228	0.262
N#CCC(=O)C=O	N#CC=C(O)C=O	-0.112	-0.065
OCc1ccc(S)[nH]1	OCC1=CCC(S)=N1	0.482	0.495
OCc1ccc(S)[nH]1	OCC1=CCC(=S)N1	0.180	0.201